Deprotonation enthalpies of NC(CO)CBr, calculated (isolated molecules, 298.15 K, from a machine-learned potential, ±0.018 eV):

ion formed: atom | deprotonation enthalpy (eV)
- NC(C[O-])CBr: O | 15.845
- [NH-]C(CO)CBr: N | 16.099